**Calculated bond dissociation enthalpies of NC1CCOC1=O (gas phase, 298.15 K, machine-learned potential, ±1.8 kJ/mol)**

bond: radicals formed, bond dissociation enthalpy (kJ/mol)
C-H: N[C]1CCOC1=O + hydrogen atom ([H]), 339.8
C-N: amino radical ([NH2]) + O=C1[CH]CCO1, 342.1
C-H: NC1C[CH]OC1=O + hydrogen atom ([H]), 407.7
C-H: NC1[CH]COC1=O + hydrogen atom ([H]), 418.1
N-H: [NH]C1CCOC1=O + hydrogen atom ([H]), 421.3